Calculated reaction thermochemistry (isolated molecules, 298.15 K, ±4 kJ/mol)

reaction: type | reaction enthalpy (kJ/mol)
c1ccc(C2CSCS2)cc1 + nitric acid (O[N+](=O)[O-]) ⇌ O=[N+]([O-])c1ccccc1C1CSCS1 + water (O): nitration of the aromatic ring with nitric acid | -117
CC(C)(C)CNS(=O)(=O)c1cccc(O)c1 + chlorine (ClCl) ⇌ CC(C)(C)CNS(=O)(=O)c1cc(O)ccc1Cl + hydrogen chloride (Cl): chlorination of the aromatic ring | -112